## Conformers of N#CC/C=C/C=C\[SiH3], calculated (isolated molecules, atoms numbered as in the SMILES, hydrogens last, machine-learned potential, ±0.1 kcal/mol)

conformer,shape,ΔE (kcal/mol)
1,C2-C3-C4-C5 0°; C4-C5-C6-C7 -180°,0.00
2,C2-C3-C4-C5 -125°; C4-C5-C6-C7 178°,0.46
3,C2-C3-C4-C5 -1°; C4-C5-C6-C7 -41°,2.29
4,C2-C3-C4-C5 123°; C4-C5-C6-C7 -41°,3.14
5,C2-C3-C4-C5 -124°; C4-C5-C6-C7 -43°,3.23